**Bond strengths, calculated (gas phase, 298.15 K, some bonds left out, ±0.4 kcal/mol)**

C=CC1CC1C1CC1:

| bond | radicals formed | bond dissociation enthalpy (kcal/mol) |
| --- | --- | --- |
| C-H | C=C[C]1CC1C1CC1 + [H] | 94.2 |
| C-H | C=CC1CC1[C]1CC1 + [H] | 103.6 |
| C-H | C=CC1C[C]1C1CC1 + [H] | 104.5 |
| C-C | C=CC1[CH]C1 + [CH]1CC1 | 106.1 |
| C-H | C=[C]C1CC1C1CC1 + [H] | 106.3 |
| C-H | C=CC1[CH]C1C1CC1 + [H] | 108.3 |
| C-H | C=CC1CC1C1[CH]C1 + [H] | 108.5 |
| C-C | [CH]=C + [CH]1CC1C1CC1 | 109.4 |
| C-H | [CH]=CC1CC1C1CC1 + [H] | 111.8 |

N=CC=CF:

| bond | radicals formed | bond dissociation enthalpy (kcal/mol) |
| --- | --- | --- |
| N-H | [N]=CC=CF + [H] | 91.4 |
| C-H | N=[C]C=CF + [H] | 96.2 |
| C-C | [CH]=N + [CH]=CF | 106.3 |
| C-H | N=CC=[C]F + [H] | 112.7 |
| C-H | N=C[C]=CF + [H] | 114.8 |
| C-F | [CH]=CC=N + [F] | 124.0 |

OB(O)C1C=CNC=C1:

| bond | radicals formed | bond dissociation enthalpy (kcal/mol) |
| --- | --- | --- |
| C-H | OB(O)[C]1C=CNC=C1 + [H] | 64.3 |
| C-B | O[B]O + [CH]1C=CNC=C1 | 74.1 |
| N-H | OB(O)C1C=C[N]C=C1 + [H] | 79.0 |
| C-H | OB(O)C1C=[C]NC=C1 + [H] | 111.1 |
| C-H | OB(O)C1[C]=CNC=C1 + [H] | 112.7 |
| B-O | [OH] + O[B]C1C=CNC=C1 | 150.6 |

C1CCSCC1:

| bond | radicals formed | bond dissociation enthalpy (kcal/mol) |
| --- | --- | --- |
| C-H | [CH]1CCCCS1 + [H] | 93.3 |
| C-H | [CH]1CCCSC1 + [H] | 98.2 |
| C-H | [CH]1CCSCC1 + [H] | 99.1 |

CC(C)(C)C#N:

| bond | radicals formed | bond dissociation enthalpy (kcal/mol) |
| --- | --- | --- |
| C-C | [CH3] + C[C](C)C#N | 80.1 |
| C-H | [CH2]C(C)(C)C#N + [H] | 103.6 |
| C-C | C[C](C)C + [C]#N | 118.2 |

CSSCCCO:

| bond | radicals formed | bond dissociation enthalpy (kcal/mol) |
| --- | --- | --- |
| C-S | [CH3] + OCCCS[S] | 58.2 |
| C-S | CS[S] + [CH2]CCO | 60.0 |
| S-S | C[S] + OCCC[S] | 64.8 |
| C-C | [CH2]SSC + [CH2]CO | 85.0 |
| C-C | [CH2]CSSC + [CH2]O | 86.1 |
| C-H | CSS[CH]CCO + [H] | 94.1 |
| C-H | CSSCC[CH]O + [H] | 94.4 |
| C-O | [CH2]CCSSC + [OH] | 94.9 |
| C-H | [CH2]SSCCCO + [H] | 95.2 |
| C-H | CSSC[CH]CO + [H] | 99.0 |
| O-H | CSSCCC[O] + [H] | 104.9 |

CC(Cl)N=[N+]=[N-]:

| bond | radicals formed | bond dissociation enthalpy (kcal/mol) |
| --- | --- | --- |
| C-N | C[CH]Cl + [N]=[N+]=[N-] | 70.9 |
| C-Cl | C[CH]N=[N+]=[N-] + [Cl] | 76.1 |
| C-C | [CH3] + [N-]=[N+]=N[CH]Cl | 83.7 |
| C-H | C[C](Cl)N=[N+]=[N-] + [H] | 90.8 |
| C-H | [CH2]C(Cl)N=[N+]=[N-] + [H] | 102.5 |

C#CCC1CCOC1=O:

| bond | radicals formed | bond dissociation enthalpy (kcal/mol) |
| --- | --- | --- |
| C-C | C#C[CH2] + O=C1[CH]CCO1 | 74.3 |
| C-H | C#C[CH]C1CCOC1=O + [H] | 89.8 |
| C-H | C#CC[C]1CCOC1=O + [H] | 92.9 |
| C-H | C#CCC1C[CH]OC1=O + [H] | 97.5 |
| C-H | C#CCC1[CH]COC1=O + [H] | 99.6 |
| C-C | [C]#C + [CH2]C1CCOC1=O | 125.8 |
| C-H | [C]#CCC1CCOC1=O + [H] | 133.4 |